Deprotonation enthalpies, computed (gas phase, 298.15 K, machine-learned potential, ±2 kJ/mol)

**CS(=O)(=O)OCC[SiH3]**

| ion formed | atom | deprotonation enthalpy (kJ/mol) |
| --- | --- | --- |
| [CH2-]S(=O)(=O)OCC[SiH3] | C | 1508 |

**CS(=O)(=O)OCCc1ccc(C#N)cc1**

| ion formed | atom | deprotonation enthalpy (kJ/mol) |
| --- | --- | --- |
| [CH2-]S(=O)(=O)OCCc1ccc(C#N)cc1 | C | 1481 |

**CS(=O)(=O)OCCc1ccc(Cl)cc1**

| ion formed | atom | deprotonation enthalpy (kJ/mol) |
| --- | --- | --- |
| [CH2-]S(=O)(=O)OCCc1ccc(Cl)cc1 | C | 1498 |

**CS(=O)(=O)OCCc1ccc(N)cc1**

| ion formed | atom | deprotonation enthalpy (kJ/mol) |
| --- | --- | --- |
| CS(=O)(=O)OCCc1ccc([NH-])cc1 | N | 1491 |
| [CH2-]S(=O)(=O)OCCc1ccc(N)cc1 | C | 1520 |